Torsional energies of C=C(C)c1cc(S(C)(=O)=O)on1, computed (isolated molecules, the rest relaxed at each angle, atoms numbered as in the SMILES, hydrogens last, ±0.4 kJ/mol):

C5-C6-S7-C8 angle (degrees): relative energy (kJ/mol)
0: 16
60: 12
120: 0
180: 8
240: 0
300: 12